## Bond strengths (calculated, isolated molecules, 298.15 K, some bonds left out, ±0.02 eV)

### O=C(O)c1ccc(O)cc1

bond: radicals formed; bond dissociation enthalpy (eV)
C-O: O=[C]c1ccc(O)cc1 + [OH]; 4.744
C-C: O=[C]O + Oc1cc[c]cc1; 4.723
C-O: O=C(O)c1cc[c]cc1 + [OH]; 4.882
O-H: [O]C(=O)c1ccc(O)cc1 + [H]; 4.744
C-H: O=C(O)c1[c]cc(O)cc1 + [H]; 4.939
C-H: O=C(O)c1c[c]c(O)cc1 + [H]; 4.930
O-H: [O]c1ccc(C(=O)O)cc1 + [H]; 3.881

### O=C(O)c1ccc(OP(=O)(O)O)cc1

C-O: O=[C]c1ccc(OP(=O)(O)O)cc1 + [OH]; 4.756
C-C: O=[C]O + O=P(O)(O)Oc1cc[c]cc1; 4.666
C-O: O=C(O)c1cc[c]cc1 + [O]P(=O)(O)O; 4.625
O-P: [O]c1ccc(C(=O)O)cc1 + O=[P](O)O; 3.999
O-P: O=C(O)c1ccc(O[P](=O)O)cc1 + [OH]; 5.351
O-H: [O]C(=O)c1ccc(OP(=O)(O)O)cc1 + [H]; 4.758
C-H: O=C(O)c1[c]cc(OP(=O)(O)O)cc1 + [H]; 4.951
C-H: O=C(O)c1c[c]c(OP(=O)(O)O)cc1 + [H]; 4.991
O-H: [O]P(=O)(O)Oc1ccc(C(=O)O)cc1 + [H]; 5.012

### O=C(O)c1ccc(S)cc1

C-O: O=[C]c1ccc(S)cc1 + [OH]; 4.753
C-C: O=[C]O + Sc1cc[c]cc1; 4.684
C-S: O=C(O)c1cc[c]cc1 + [SH]; 3.826
O-H: [O]C(=O)c1ccc(S)cc1 + [H]; 4.752
C-H: O=C(O)c1[c]cc(S)cc1 + [H]; 4.941
C-H: O=C(O)c1c[c]c(S)cc1 + [H]; 4.932
S-H: O=C(O)c1ccc([S])cc1 + [H]; 3.550

### O=C(O)c1ccc([N+](=O)[O-])cc1

C-O: O=[C]c1ccc([N+](=O)[O-])cc1 + [OH]; 4.782
C-C: O=[C]O + O=[N+]([O-])c1cc[c]cc1; 4.596
O-H: [O]C(=O)c1ccc([N+](=O)[O-])cc1 + [H]; 4.795
C-H: O=C(O)c1[c]cc([N+](=O)[O-])cc1 + [H]; 4.972
C-H: O=C(O)c1c[c]c([N+](=O)[O-])cc1 + [H]; 5.026
C-N: O=C(O)c1cc[c]cc1 + O=[N+][O-]; 3.130

### O=C(OO)c1ccc(-c2ccccc2)cc1

C-O: O=[C]c1ccc(-c2ccccc2)cc1 + [O]O; 3.571
O-O: [O]C(=O)c1ccc(-c2ccccc2)cc1 + [OH]; 1.966
C-C: O=C(OO)c1cc[c]cc1 + [c]1ccccc1; 5.140
O-H: [O]OC(=O)c1ccc(-c2ccccc2)cc1 + [H]; 4.215
C-H: O=C(OO)c1[c]cc(-c2ccccc2)cc1 + [H]; 4.937
C-H: O=C(OO)c1c[c]c(-c2ccccc2)cc1 + [H]; 4.902
C-H: O=C(OO)c1ccc(-c2[c]cccc2)cc1 + [H]; 4.881
C-H: O=C(OO)c1ccc(-c2c[c]ccc2)cc1 + [H]; 4.892
C-H: O=C(OO)c1ccc(-c2cc[c]cc2)cc1 + [H]; 4.905

### O=Cc1ccc(-c2ccccc2)cc1

C-C: [CH]=O + [c]1ccc(-c2ccccc2)cc1; 4.320
C-C: O=Cc1cc[c]cc1 + [c]1ccccc1; 5.131
C-H: O=[C]c1ccc(-c2ccccc2)cc1 + [H]; 3.942
C-H: O=Cc1[c]cc(-c2ccccc2)cc1 + [H]; 4.911
C-H: O=Cc1c[c]c(-c2ccccc2)cc1 + [H]; 4.894
C-H: O=Cc1ccc(-c2[c]cccc2)cc1 + [H]; 4.881
C-H: O=Cc1ccc(-c2c[c]ccc2)cc1 + [H]; 4.889
C-H: O=Cc1ccc(-c2cc[c]cc2)cc1 + [H]; 4.902

### O=Cc1ccc(C(=O)O)cc1

C-C: [CH]=O + O=C(O)c1cc[c]cc1; 4.258
C-C: O=Cc1cc[c]cc1 + O=[C]O; 4.597
C-O: O=[C]c1ccc(C=O)cc1 + [OH]; 4.770
C-H: O=[C]c1ccc(C(=O)O)cc1 + [H]; 3.956
C-H: O=Cc1[c]cc(C(=O)O)cc1 + [H]; 4.933
C-H: O=Cc1c[c]c(C(=O)O)cc1 + [H]; 4.946
O-H: [O]C(=O)c1ccc(C=O)cc1 + [H]; 4.775

### O=Cc1ccc([N+](=O)[O-])cc1

C-C: [CH]=O + O=[N+]([O-])c1cc[c]cc1; 4.247
C-H: O=[C]c1ccc([N+](=O)[O-])cc1 + [H]; 3.965
C-H: O=Cc1[c]cc([N+](=O)[O-])cc1 + [H]; 4.949
C-H: O=Cc1c[c]c([N+](=O)[O-])cc1 + [H]; 5.018
C-N: O=Cc1cc[c]cc1 + O=[N+][O-]; 3.121